Bond dissociation enthalpies, calculated (isolated molecules, 298.15 K, from a machine-learned potential, ±0.02 eV):

COCCc1cccc(C(C)C)c1:

| bond | radicals formed | bond dissociation enthalpy (eV) |
| --- | --- | --- |
| C-C | [CH2]OC + [CH2]c1cccc(C(C)C)c1 | 3.241 |
| C-C | C[CH]c1cccc(CCOC)c1 + methyl radical ([CH3]) | 3.321 |
| C-O | methyl radical ([CH3]) + CC(C)c1cccc(CC[O])c1 | 3.627 |
| C-O | methoxy radical (C[O]) + [CH2]Cc1cccc(C(C)C)c1 | 3.753 |
| C-H | COCCc1cccc([C](C)C)c1 + hydrogen atom ([H]) | 3.789 |
| C-H | COC[CH]c1cccc(C(C)C)c1 + hydrogen atom ([H]) | 3.892 |
| C-H | CO[CH]Cc1cccc(C(C)C)c1 + hydrogen atom ([H]) | 4.136 |
| C-H | [CH2]OCCc1cccc(C(C)C)c1 + hydrogen atom ([H]) | 4.175 |
| C-C | COCCc1c[c]ccc1 + isopropyl radical (C[CH]C) | 4.366 |
| C-H | [CH2]C(C)c1cccc(CCOC)c1 + hydrogen atom ([H]) | 4.404 |
| C-C | [CH2]COC + CC(C)c1c[c]ccc1 | 4.487 |
| C-H | COCCc1[c]c(C(C)C)ccc1 + hydrogen atom ([H]) | 4.852 |
| C-H | COCCc1cc[c]c(C(C)C)c1 + hydrogen atom ([H]) | 4.868 |
| C-H | COCCc1c[c]cc(C(C)C)c1 + hydrogen atom ([H]) | 4.873 |
| C-H | COCCc1[c]ccc(C(C)C)c1 + hydrogen atom ([H]) | 4.895 |

COCCc1cccc(C(N)=O)c1:

| bond | radicals formed | bond dissociation enthalpy (eV) |
| --- | --- | --- |
| C-C | [CH2]OC + [CH2]c1cccc(C(N)=O)c1 | 3.271 |
| C-O | methyl radical ([CH3]) + NC(=O)c1cccc(CC[O])c1 | 3.646 |
| C-O | methoxy radical (C[O]) + [CH2]Cc1cccc(C(N)=O)c1 | 3.768 |
| C-H | COC[CH]c1cccc(C(N)=O)c1 + hydrogen atom ([H]) | 3.876 |
| C-H | CO[CH]Cc1cccc(C(N)=O)c1 + hydrogen atom ([H]) | 4.131 |
| C-H | [CH2]OCCc1cccc(C(N)=O)c1 + hydrogen atom ([H]) | 4.195 |
| C-N | COCCc1cccc([C]=O)c1 + amino radical ([NH2]) | 4.254 |
| C-C | COCCc1c[c]ccc1 + N[C]=O | 4.377 |
| C-C | [CH2]COC + NC(=O)c1c[c]ccc1 | 4.527 |
| N-H | COCCc1cccc(C([NH])=O)c1 + hydrogen atom ([H]) | 4.796 |
| C-H | COCCc1[c]c(C(N)=O)ccc1 + hydrogen atom ([H]) | 4.821 |
| C-H | COCCc1cc[c]c(C(N)=O)c1 + hydrogen atom ([H]) | 4.822 |
| C-H | COCCc1[c]ccc(C(N)=O)c1 + hydrogen atom ([H]) | 4.882 |
| C-H | COCCc1c[c]cc(C(N)=O)c1 + hydrogen atom ([H]) | 4.886 |

COCc1cccc(CC(C)=O)c1:

| bond | radicals formed | bond dissociation enthalpy (eV) |
| --- | --- | --- |
| C-C | [CH2]c1cccc(COC)c1 + acetyl radical (C[C]=O) | 3.086 |
| C-O | methoxy radical (C[O]) + [CH2]c1cccc(CC(C)=O)c1 | 3.156 |
| C-H | CO[CH]c1cccc(CC(C)=O)c1 + hydrogen atom ([H]) | 3.600 |
| C-H | COCc1cccc([CH]C(C)=O)c1 + hydrogen atom ([H]) | 3.626 |
| C-O | methyl radical ([CH3]) + CC(=O)Cc1cccc(C[O])c1 | 3.632 |
| C-C | COCc1cccc(C[C]=O)c1 + methyl radical ([CH3]) | 3.677 |
| C-H | [CH2]C(=O)Cc1cccc(COC)c1 + hydrogen atom ([H]) | 4.177 |
| C-H | [CH2]OCc1cccc(CC(C)=O)c1 + hydrogen atom ([H]) | 4.188 |
| C-C | COCc1c[c]ccc1 + [CH2]C(C)=O | 4.205 |
| C-C | [CH2]OC + CC(=O)Cc1c[c]ccc1 | 4.299 |
| C-H | COCc1c[c]cc(CC(C)=O)c1 + hydrogen atom ([H]) | 4.879 |
| C-H | COCc1cc[c]c(CC(C)=O)c1 + hydrogen atom ([H]) | 4.891 |
| C-H | COCc1[c]c(CC(C)=O)ccc1 + hydrogen atom ([H]) | 4.894 |
| C-H | COCc1[c]ccc(CC(C)=O)c1 + hydrogen atom ([H]) | 4.897 |

COCc1cccc(C[Si](C)(C)C)c1:

| bond | radicals formed | bond dissociation enthalpy (eV) |
| --- | --- | --- |
| C-O | methoxy radical (C[O]) + [CH2]c1cccc(C[Si](C)(C)C)c1 | 3.175 |
| C-Si | [CH2]c1cccc(COC)c1 + C[Si](C)C | 3.507 |
| C-H | CO[CH]c1cccc(C[Si](C)(C)C)c1 + hydrogen atom ([H]) | 3.629 |
| C-O | methyl radical ([CH3]) + C[Si](C)(C)Cc1cccc(C[O])c1 | 3.640 |
| C-H | COCc1cccc([CH][Si](C)(C)C)c1 + hydrogen atom ([H]) | 3.882 |
| C-Si | COCc1cccc(C[Si](C)C)c1 + methyl radical ([CH3]) | 4.013 |
| C-H | [CH2]OCc1cccc(C[Si](C)(C)C)c1 + hydrogen atom ([H]) | 4.182 |
| C-C | [CH2]OC + C[Si](C)(C)Cc1c[c]ccc1 | 4.300 |
| C-H | [CH2][Si](C)(C)Cc1cccc(COC)c1 + hydrogen atom ([H]) | 4.397 |
| C-C | COCc1c[c]ccc1 + [CH2][Si](C)(C)C | 4.461 |
| C-H | COCc1c[c]cc(C[Si](C)(C)C)c1 + hydrogen atom ([H]) | 4.872 |
| C-H | COCc1[c]c(C[Si](C)(C)C)ccc1 + hydrogen atom ([H]) | 4.887 |
| C-H | COCc1cc[c]c(C[Si](C)(C)C)c1 + hydrogen atom ([H]) | 4.887 |
| C-H | COCc1[c]ccc(C[Si](C)(C)C)c1 + hydrogen atom ([H]) | 4.902 |

COCc1cccc(Cc2ccc(F)cc2)c1:

| bond | radicals formed | bond dissociation enthalpy (eV) |
| --- | --- | --- |
| C-O | methoxy radical (C[O]) + [CH2]c1cccc(Cc2ccc(F)cc2)c1 | 3.162 |
| C-H | COCc1cccc([CH]c2ccc(F)cc2)c1 + hydrogen atom ([H]) | 3.604 |
| C-H | CO[CH]c1cccc(Cc2ccc(F)cc2)c1 + hydrogen atom ([H]) | 3.614 |
| C-O | methyl radical ([CH3]) + [O]Cc1cccc(Cc2ccc(F)cc2)c1 | 3.637 |
| C-C | COCc1c[c]ccc1 + [CH2]c1ccc(F)cc1 | 3.938 |
| C-C | [CH2]c1cccc(COC)c1 + Fc1cc[c]cc1 | 3.962 |
| C-H | [CH2]OCc1cccc(Cc2ccc(F)cc2)c1 + hydrogen atom ([H]) | 4.190 |
| C-C | [CH2]OC + Fc1ccc(Cc2c[c]ccc2)cc1 | 4.298 |
| C-H | COCc1c[c]cc(Cc2ccc(F)cc2)c1 + hydrogen atom ([H]) | 4.877 |
| C-H | COCc1[c]ccc(Cc2ccc(F)cc2)c1 + hydrogen atom ([H]) | 4.891 |
| C-H | COCc1cc[c]c(Cc2ccc(F)cc2)c1 + hydrogen atom ([H]) | 4.892 |
| C-H | COCc1cccc(Cc2[c]cc(F)cc2)c1 + hydrogen atom ([H]) | 4.895 |
| C-H | COCc1[c]c(Cc2ccc(F)cc2)ccc1 + hydrogen atom ([H]) | 4.896 |
| C-H | COCc1cccc(Cc2c[c]c(F)cc2)c1 + hydrogen atom ([H]) | 4.990 |
| C-F | COCc1cccc(Cc2cc[c]cc2)c1 + fluorine atom ([F]) | 5.489 |

COCc1cccc(N[N+](=O)[O-])c1:

| bond | radicals formed | bond dissociation enthalpy (eV) |
| --- | --- | --- |
| N-N | COCc1cccc([NH])c1 + O=[N+][O-] | 1.510 |
| C-O | methoxy radical (C[O]) + [CH2]c1cccc(N[N+](=O)[O-])c1 | 3.180 |
| C-H | CO[CH]c1cccc(N[N+](=O)[O-])c1 + hydrogen atom ([H]) | 3.604 |
| C-O | methyl radical ([CH3]) + [O]Cc1cccc(N[N+](=O)[O-])c1 | 3.638 |
| N-H | COCc1cccc([N][N+](=O)[O-])c1 + hydrogen atom ([H]) | 3.803 |
| C-H | [CH2]OCc1cccc(N[N+](=O)[O-])c1 + hydrogen atom ([H]) | 4.199 |
| C-C | [CH2]OC + O=[N+]([O-])Nc1c[c]ccc1 | 4.328 |
| C-N | COCc1c[c]ccc1 + [NH][N+](=O)[O-] | 4.452 |
| C-H | COCc1c[c]cc(N[N+](=O)[O-])c1 + hydrogen atom ([H]) | 4.905 |
| C-H | COCc1[c]ccc(N[N+](=O)[O-])c1 + hydrogen atom ([H]) | 4.915 |
| C-H | COCc1cc[c]c(N[N+](=O)[O-])c1 + hydrogen atom ([H]) | 4.957 |
| C-H | COCc1[c]c(N[N+](=O)[O-])ccc1 + hydrogen atom ([H]) | 4.964 |